**Calculated isomers of C4H7NO (gas phase, 298.15 K, from a machine-learned potential, ±0.7 kJ/mol)**

isomer: enthalpy above the lowest of these (kJ/mol)
- C=C(N)/C=C/O: 13
- C=C(N)/C=C\O: 0